Conformers of CC(=O)[C@H]1CCC(=O)[C@H](Cc2ccccc2)C1 (computed, isolated molecules, atoms numbered as in the SMILES, hydrogens last, machine-learned potential, ±0.004 eV)

{"conformer": "1", "shape": "C1-C2-C4-C5 55°; C7-C9-C10-C11 178°; C9-C10-C11-C12 -66°", "delta_e_ev": 0.000}
{"conformer": "2", "shape": "C1-C2-C4-C5 -177°; C7-C9-C10-C11 -80°; C9-C10-C11-C12 82°", "delta_e_ev": 0.008}
{"conformer": "3", "shape": "C1-C2-C4-C5 88°; C7-C9-C10-C11 176°; C9-C10-C11-C12 106°", "delta_e_ev": 0.058}
{"conformer": "4", "shape": "C1-C2-C4-C5 155°; C7-C9-C10-C11 -71°; C9-C10-C11-C12 -95°", "delta_e_ev": 0.074}
{"conformer": "5", "shape": "C1-C2-C4-C5 -78°; C7-C9-C10-C11 178°; C9-C10-C11-C12 -74°", "delta_e_ev": 0.074}